Geometry, computed (gas phase, Å, at the energy minimum)

32
C10H15ClF3NO2
H 1.9404 -1.4892 1.0351
H -1.0262 -0.1462 3.2036
H 1.8790 -1.9390 -1.4853
H 1.1987 0.8201 3.6783
C -3.1144 1.2968 -1.8694
H 3.0577 0.5881 2.2106
H 1.2641 -0.8453 3.1491
C 1.0499 0.1731 2.8118
H -0.0711 1.3211 0.1134
H -1.8624 -0.4831 1.0032
N 0.9982 -1.5096 -1.2381
O -2.4143 0.5977 -0.9578
H -0.4429 -1.4962 1.1057
C -0.2015 0.2663 -0.1297
C 1.1674 -0.2973 -0.5325
C 2.0768 0.5344 1.7379
H 3.1462 -0.5365 0.1849
C -0.7779 -0.4578 1.0939
C -1.1111 0.2154 -1.3493
C 0.0670 -1.4700 -2.3456
C -0.4158 0.2589 2.3944
Cl 1.9512 1.0281 -1.6298
F -3.2024 0.6797 -3.0446
H 0.3907 -0.7702 -3.1278
H 1.8864 1.5277 1.3245
H -0.7020 1.3097 2.2925
F -2.5711 2.4971 -2.1032
O -1.2000 -1.0832 -1.8722
C 2.1464 -0.5013 0.6174
F -4.3311 1.4803 -1.3928
H -0.7412 0.8991 -2.1196
H -0.0347 -2.4684 -2.7586
SMILES: FC(F)(F)O[C@@H]1OCN[C@]2(Cl)CCCCC[C@H]12